Heats of reaction, computed (isolated molecules, 298.15 K, machine-learned potential, ±0.03 eV)

reaction: type; heat of reaction (eV); ΔG (eV)
CC(=O)OC1CCC(=O)C(C(F)(F)F)C1 + O = CC(=O)O + O=C1CCC(O)CC1C(F)(F)F: hydrolysis of the C(=O)-O bond; 0.116; 0.055
CC(=O)OC1CCC(=O)C(C(F)(F)F)C1 + ClCl = CC(=O)OC1CC(Cl)C(=O)C(C(F)(F)F)C1 + Cl: chlorination of a saturated carbon; -1.195; -1.162
CC(=O)OC1CCC(=O)C(C(N)=O)C1 + O = CC(=O)OC1CCC(=O)C(C(=O)O)C1 + N: hydrolysis of the C(=O)-N bond; 0.164; 0.156
CC(=O)OC1CCC(=O)C(C(N)=O)C1 + ClCl = NC(=O)C1CC(OC(=O)CCl)CCC1=O + Cl: chlorination of a saturated carbon; -0.927; -0.918
CC(=O)OC1CCC(=O)C(C)C1 + NO = CC(=O)OC1CCC(=NO)C(C)C1 + O: oxime formation; -0.451; -0.378
CC(=O)OC1CCC(=O)C(C)C1 + CO = COC1(O)CCC(OC(C)=O)CC1C: addition of methanol to the carbonyl group; -0.439; 0.152
CC(=O)OC1CCC(=O)C(C=O)C1 + O = CC(=O)O + O=CC1CC(O)CCC1=O: hydrolysis of the C(=O)-O bond; 0.135; 0.050
CC(=O)OC1CCC(=O)C(C=O)C1 + CN = CN=CC1CC(OC(C)=O)CCC1=O + O: imine formation with methylamine; -0.228; -0.215
CC(=O)OC1CCC(=O)C(CO)C1 + C = CC + O=COC1CCC(=O)C(CO)C1: exchange of groups with methane; 0.464; 0.447
CC(=O)OC1CCC(=O)C(CO)C1 + CO = COC1(O)CCC(OC(C)=O)CC1CO: addition of methanol to the carbonyl group; -0.438; 0.142
CC(=O)OC1CCC(=O)C(Cc2ccccc2)C1 + O = CC(=O)O + O=C1CCC(O)CC1Cc1ccccc1: hydrolysis of the C(=O)-O bond; 0.150; 0.082
CC(=O)OC1CCC(=O)C(Cc2ccccc2)C1 + NO = CC(=O)OC1CCC(=NO)C(Cc2ccccc2)C1 + O: oxime formation; -0.467; -0.389
CC(=O)OC1CCC(=O)C(N(C)C)C1 + [H][H] = CC(=O)OC1CCC(O)C(N(C)C)C1: hydrogenation of the C=O bond; -0.885; -0.500
CC(=O)OC1CCC(=O)C(N(C)C)C1 + ClCl = CC(=O)OC1(Cl)CCC(=O)C(N(C)C)C1 + Cl: chlorination of a saturated carbon; -1.251; -1.204
CC(=O)OC1CCC(=O)C(N)C1 + ClCl = CC(=O)OC1CC(N)C(=O)CC1Cl + Cl: chlorination of a saturated carbon; -1.243; -1.224
CC(=O)OC1CCC(=O)C(N)C1 + O = CC(=O)OC1CCC(O)(O)C(N)C1: hydration of the carbonyl group; -0.469; 0.078
CC(=O)OC1CCC(=O)C(S(C)(=O)=O)C1 + ClCl = CC(=O)OC1CCC(=O)C(Cl)(S(C)(=O)=O)C1 + Cl: chlorination of a saturated carbon; -1.030; -1.025
CC(=O)OC1CCC(=O)C(S(C)(=O)=O)C1 + O = CC(=O)OC1CCC(O)(O)C(S(C)(=O)=O)C1: hydration of the carbonyl group; -0.493; 0.021
CC(=O)OC1CCC(=O)C(S)C1 + O = CC(=O)OC1CCC(O)(O)C(S)C1: hydration of the carbonyl group; -0.445; 0.082
CC(=O)OC1CCC(=O)C(S)C1 + CO = COC1(O)CCC(OC(C)=O)CC1S: addition of methanol to the carbonyl group; -0.429; 0.167
CC(=O)OC1CCC(=O)C(c2ccccc2)C1 + ClCl = CC(=O)OC1CCC(=O)C(c2cccc(Cl)c2)C1 + Cl: chlorination of the aromatic ring; -1.261; -1.248
CC(=O)OC1CCC(=O)C(c2ccccc2)C1 + CN = CN=C1CCC(OC(C)=O)CC1c1ccccc1 + O: imine formation with methylamine; 0.040; 0.065
CC(C)(C)C1CC(C#N)CCC1=O + NO = CC(C)(C)C1CC(C#N)CCC1=NO + O: oxime formation; -0.447; -0.371
CC(C)(C)C1CC(C#N)CCC1=O + [H][H] = CC(C)(C)C1CC(C#N)CCC1O: hydrogenation of the C=O bond; -0.690; -0.287